# Computed enthalpies of isomers of C11H11BrO2 (gas phase, 298.15 K, ±0.2 kcal/mol)

{"isomer": "CC(=O)OC/C=C\\c1cccc(Br)c1", "enthalpy_above_the_lowest_of_these_kcal_per_mol": 1.5}
{"isomer": "CC(=O)OC/C=C/c1cccc(Br)c1", "enthalpy_above_the_lowest_of_these_kcal_per_mol": 0.0}